## Bond dissociation enthalpies (computed, gas phase, 298.15 K, ±1.8 kJ/mol)

### CC(C(=O)O)[Si](C)(C)C

| bond | radicals formed | bond dissociation enthalpy (kJ/mol) |
| --- | --- | --- |
| C-C | methyl radical, [CH3] + C[Si](C)(C)[CH]C(=O)O | 350.3 |
| C-C | C[CH][Si](C)(C)C + O=[C]O | 383.1 |
| C-O | CC([C]=O)[Si](C)(C)C + hydroxyl radical, [OH] | 454.4 |
| C-Si | C[CH]C(=O)O + C[Si](C)C | 352.1 |
| C-Si | CC(C(=O)O)[Si](C)C + methyl radical, [CH3] | 391.2 |
| C-H | [CH2]C(C(=O)O)[Si](C)(C)C + hydrogen atom, [H] | 413.8 |
| C-H | C[C](C(=O)O)[Si](C)(C)C + hydrogen atom, [H] | 385.2 |
| O-H | CC(C([O])=O)[Si](C)(C)C + hydrogen atom, [H] | 453.9 |
| C-H | [CH2][Si](C)(C)C(C)C(=O)O + hydrogen atom, [H] | 424.0 |

### CSNC(N)=O

| bond | radicals formed | bond dissociation enthalpy (kJ/mol) |
| --- | --- | --- |
| C-S | methyl radical, [CH3] + NC(=O)N[S] | 259.7 |
| N-S | C[S] + [NH]C(N)=O | 304.7 |
| C-N | CS[NH] + N[C]=O | 320.3 |
| C-N | CSN[C]=O + amino radical, [NH2] | 414.8 |
| C-H | [CH2]SNC(N)=O + hydrogen atom, [H] | 401.4 |
| N-H | CS[N]C(N)=O + hydrogen atom, [H] | 367.6 |
| N-H | CSNC([NH])=O + hydrogen atom, [H] | 464.8 |

### C#CC=CCC

| bond | radicals formed | bond dissociation enthalpy (kJ/mol) |
| --- | --- | --- |
| C-C | [C]#C + [CH]=CCC | 582.4 |
| C-C | [CH]=CC#C + ethyl radical, [CH2]C | 431.6 |
| C-C | C#CC=C[CH2] + methyl radical, [CH3] | 298.5 |
| C-H | [C]#CC=CCC + hydrogen atom, [H] | 543.0 |
| C-H | C#C[C]=CCC + hydrogen atom, [H] | 425.2 |
| C-H | C#CC=[C]CC + hydrogen atom, [H] | 459.1 |
| C-H | C#CC=C[CH]C + hydrogen atom, [H] | 336.7 |
| C-H | C#CC=CC[CH2] + hydrogen atom, [H] | 426.5 |